Calculated bond lengths and angles of N#CC[C@H]1C[N@]1[SiH3] (isolated molecules, atoms numbered as in the SMILES, hydrogens last)

bond	length (Å)
N1#C2	1.156
C2-C3	1.464
C3-C4	1.510
C4-C5	1.477
C5-N6	1.466
N6-Si7	1.730
N6-C4	1.453

angle	value (degrees)
N1-C2-C3	178.5
C2-C3-C4	111.4
C3-C4-C5	120.2
C3-C4-N6	115.2
C5-C4-N6	60.0
C4-C5-N6	59.2
C5-N6-Si7	120.9
C5-N6-C4	60.8
Si7-N6-C4	121.3